Geometry, calculated (isolated molecules, Å, at the energy minimum)

28
C9H15N3O
H 0.17 0.30 -0.88
H 2.05 -0.27 0.52
H -1.97 -2.82 -1.43
N -1.79 -0.10 -1.59
H -1.86 0.82 -2.00
H -1.47 1.63 0.46
H -2.11 -1.31 -3.30
O 0.89 -1.81 -0.17
C -0.78 -0.13 -0.54
C -1.34 -1.10 -2.56
N 2.07 0.67 0.89
H 1.07 -2.75 -0.05
H -0.42 -0.80 -3.08
H -0.01 -0.47 2.14
H 0.93 3.33 2.31
C -0.23 0.56 1.86
H 3.44 3.47 1.21
C -1.25 0.59 0.71
C 1.05 1.27 1.55
C -1.05 -2.29 -1.64
C 1.47 2.56 1.80
C 2.76 2.63 1.23
N 3.12 1.48 0.68
H -2.18 0.13 1.04
H -1.04 -2.01 0.52
H -0.68 1.04 2.74
H -0.32 -2.99 -2.06
C -0.51 -1.63 -0.36

Structure: O[C@@H]1CCN[C@H]1CCc1ccn[nH]1

36
C13H21NO
C 0.54 -0.82 0.30
C 2.59 1.34 0.94
N 0.02 -2.96 -0.72
H -0.85 -1.74 -2.67
H -1.81 2.64 0.03
C 3.64 1.48 0.37
H -2.44 0.27 0.06
H -1.48 2.58 -1.69
C 1.48 0.22 2.83
H 4.57 1.60 -0.13
O 1.79 -1.09 2.41
H 0.52 2.57 -0.19
H -0.18 -1.66 2.15
H 0.99 2.13 2.01
C 1.31 1.15 1.63
C -0.48 -1.58 -0.57
H 1.06 -2.64 1.36
H -0.64 -3.50 -1.27
C 0.02 1.64 -0.46
H 2.29 0.55 3.47
C 0.21 0.63 0.68
C -0.79 -0.93 -1.94
H -0.71 0.61 1.29
C -2.41 0.81 -0.89
H 0.04 -0.31 -2.26
H -2.16 0.37 -2.98
H 0.54 0.22 3.40
H 1.49 -0.80 -0.26
C -1.44 1.99 -0.77
H -3.41 1.21 -1.04
H -1.42 -1.66 -0.01
H -2.93 -0.90 -2.04
C -2.12 -0.16 -2.02
C 0.77 -1.62 1.59
H 0.88 -2.94 -1.26
H 0.54 1.30 -1.35

Structure: C#C[C@@H]1COC[C@@H]2[C@@H]1CCCCC[C@H]2N

36
C13H21NO
H -0.66 -2.09 0.52
H -1.61 -1.34 -1.74
H 0.13 0.44 -2.74
C -0.52 -1.01 0.62
H 2.62 1.66 -1.53
C -0.18 1.78 2.86
C 1.22 0.72 -0.38
H 1.49 1.09 0.61
H -0.15 2.80 3.16
H -1.08 -1.23 2.67
C 0.19 1.69 -0.98
H 1.31 -1.27 3.55
H 0.55 -1.11 -1.24
H 3.20 0.34 -0.81
H -0.47 2.05 -2.99
H -2.50 1.57 -1.70
C -1.85 -0.38 0.19
H 0.81 -2.61 2.50
C -0.20 0.63 2.51
C 0.74 -0.73 -0.23
H -2.33 0.59 -3.13
C -0.47 1.22 -2.28
C 1.02 -1.53 2.54
C -2.17 -0.51 -1.31
C -0.25 -0.78 2.12
H 0.73 2.62 -1.16
H -2.62 -0.90 0.76
H -1.90 0.66 0.50
C -1.92 0.76 -2.13
N 2.38 0.71 -1.29
H -3.22 -0.76 -1.42
O 2.12 -1.24 1.71
C 1.84 -1.60 0.36
H 2.78 -1.51 -0.18
H -0.56 1.93 -0.23
H 1.54 -2.65 0.32

Structure: C#C[C@@H]1COC[C@H]2[C@@H]1CCCCC[C@@H]2N